Bond dissociation enthalpy by substituent (computed, gas phase, 298.15 K, from a machine-learned potential, ±0.02 eV)

substituent: molecule, product, bond dissociation enthalpy (eV)
- methylthio: CSC1CC(=O)N(Br)C1, CSC1[CH]N(Br)C(=O)C1 + [H], 4.006
- nitro: O=C1CC([N+](=O)[O-])CN1Br, O=C1CC([N+](=O)[O-])[CH]N1Br + [H], 4.009
- methylsulfonyl: CS(=O)(=O)C1CC(=O)N(Br)C1, CS(=O)(=O)C1[CH]N(Br)C(=O)C1 + [H], 4.020
- acetoxy: CC(=O)OC1CC(=O)N(Br)C1, CC(=O)OC1[CH]N(Br)C(=O)C1 + [H], 4.060
- amino: NC1CC(=O)N(Br)C1, NC1[CH]N(Br)C(=O)C1 + [H], 4.087
- phenyl: O=C1CC(c2ccccc2)CN1Br, O=C1CC(c2ccccc2)[CH]N1Br + [H], 4.088
- hydroxy: O=C1CC(O)CN1Br, O=C1CC(O)[CH]N1Br + [H], 4.090
- H: O=C1CCCN1Br, O=C1CC[CH]N1Br + [H], 4.093
- isopropyl: CC(C)C1CC(=O)N(Br)C1, CC(C)C1[CH]N(Br)C(=O)C1 + [H], 4.094
- trifluoromethyl: O=C1CC(C(F)(F)F)CN1Br, O=C1CC(C(F)(F)F)[CH]N1Br + [H], 4.097
- ethyl: CCC1CC(=O)N(Br)C1, CCC1[CH]N(Br)C(=O)C1 + [H], 4.112
- dimethylamino: CN(C)C1CC(=O)N(Br)C1, CN(C)C1[CH]N(Br)C(=O)C1 + [H], 4.128

- dimethylamino: CN(C)CC(O)CC=O, CN(C)CC(O)[CH]C=O + [H], 3.964
- carbamoyl: NC(=O)CC(O)CC=O, NC(=O)CC(O)[CH]C=O + [H], 3.994
- nitro: O=CCC(O)C[N+](=O)[O-], O=C[CH]C(O)C[N+](=O)[O-] + [H], 4.014
- amino: NCC(O)CC=O, NCC(O)[CH]C=O + [H], 4.017
- tert-butyl: CC(C)(C)CC(O)CC=O, CC(C)(C)CC(O)[CH]C=O + [H], 4.018
- acetoxy: CC(=O)OCC(O)CC=O, CC(=O)OCC(O)[CH]C=O + [H], 4.020
- ethyl: CCCC(O)CC=O, CCCC(O)[CH]C=O + [H], 4.020
- hydroxy: O=CCC(O)CO, O=C[CH]C(O)CO + [H], 4.027
- cyclopropyl: O=CCC(O)CC1CC1, O=C[CH]C(O)CC1CC1 + [H], 4.029
- phenyl: O=CCC(O)Cc1ccccc1, O=C[CH]C(O)Cc1ccccc1 + [H], 4.044
- bromo: O=CCC(O)CBr, O=C[CH]C(O)CBr + [H], 4.050
- trifluoromethyl: O=CCC(O)CC(F)(F)F, O=C[CH]C(O)CC(F)(F)F + [H], 4.057

- methoxy: COc1ccc(CO)[nH]1, COC1=CC=C(CO)[N]1 + [H], 3.420
- acetoxy: CC(=O)Oc1ccc(CO)[nH]1, CC(=O)OC1=CC=C(CO)[N]1 + [H], 3.700
- methylthio: CSc1ccc(CO)[nH]1, CSC1=CC=C(CO)[N]1 + [H], 3.746
- methyl: Cc1ccc(CO)[nH]1, CC1=CC=C(CO)[N]1 + [H], 3.826
- hydroxymethyl: OCc1ccc(CO)[nH]1, OCC1=CC=C(CO)[N]1 + [H], 3.916
- isopropyl: CC(C)c1ccc(CO)[nH]1, CC(C)C1=CC=C(CO)[N]1 + [H], 3.927
- cyano: N#Cc1ccc(CO)[nH]1, N#CC1=CC=C(CO)[N]1 + [H], 4.032
- trifluoromethyl: OCc1ccc(C(F)(F)F)[nH]1, OCC1=CC=C(C(F)(F)F)[N]1 + [H], 4.049
- acetyl: CC(=O)c1ccc(CO)[nH]1, CC(=O)C1=CC=C(CO)[N]1 + [H], 4.097
- nitro: O=[N+]([O-])c1ccc(CO)[nH]1, O=[N+]([O-])C1=CC=C(CO)[N]1 + [H], 4.165
- methylsulfonyl: CS(=O)(=O)c1ccc(CO)[nH]1, CS(=O)(=O)C1=CC=C(CO)[N]1 + [H], 4.176
- carboxy: O=C(O)c1ccc(CO)[nH]1, O=C(O)C1=CC=C(CO)[N]1 + [H], 4.297